**Reaction energies, calculated (gas phase, 298.15 K, ±1.5 to 3 kJ/mol)**

reaction	type	reaction enthalpy (kJ/mol)	Gibbs energy of reaction (kJ/mol)
S=C=NCc1cccs1 + methane, C → CN=C=S + 2-methylthiophene, Cc1cccs1	exchange of groups with methane	9.4	-2.9
S=C=NCc1cccs1 + nitric acid, O[N+](=O)[O-] → O=[N+]([O-])c1ccc(CN=C=S)s1 + water, O	nitration of the aromatic ring with nitric acid	-106.1	-99.6
C#CCN=[N+]=[N-] + methane, C → acetylene, C#C + CCN=[N+]=[N-]	exchange of groups with methane	13.8	14.3
C#CCN=[N+]=[N-] + acetylene, C#C → C#CCn1ccnn1	addition of acetylene to the azide	-272.3	-219.0
C=C(C)CN=[N+]=[N-] + acetylene, C#C → C=C(C)Cn1ccnn1	addition of acetylene to the azide	-277.8	-224.7
C=C(C)CN=[N+]=[N-] + methane, C → isobutene, C=C(C)C + methyl azide, CN=[N+]=[N-]	exchange of groups with methane	17.0	10.0
C=CCCN=[N+]=[N-] + hydrogen chloride, Cl → [N-]=[N+]=NCCCCCl	addition of hydrogen chloride to the C=C bond	-63.1	-17.4
C=CCCN=[N+]=[N-] + chlorine, ClCl → C=CC(Cl)CN=[N+]=[N-] + hydrogen chloride, Cl	chlorination of a saturated carbon	-124.7	-122.0
CC#CCN=[N+]=[N-] + acetylene, C#C → CC#CCn1ccnn1	addition of acetylene to the azide	-273.0	-219.8
CC#CCN=[N+]=[N-] + chlorine, ClCl → [N-]=[N+]=NCC#CCCl + hydrogen chloride, Cl	chlorination of a saturated carbon	-97.7	-94.0
CC(=O)CN=[N+]=[N-] + hydrogen cyanide, C#N → CC(O)(C#N)CN=[N+]=[N-]	addition of hydrogen cyanide to the carbonyl group	-49.9	-0.5
CC(=O)CN=[N+]=[N-] + chlorine, ClCl → CC(=O)C(Cl)N=[N+]=[N-] + hydrogen chloride, Cl	chlorination of a saturated carbon	-119.5	-116.5
CC(=O)OCN=[N+]=[N-] + chlorine, ClCl → CC(=O)OC(Cl)N=[N+]=[N-] + hydrogen chloride, Cl	chlorination of a saturated carbon	-119.6	-118.2
CC(=O)OCN=[N+]=[N-] + methane, C → ethane, CC + [N-]=[N+]=NCOC=O	exchange of groups with methane	44.0	43.2
CC(C)(C)CN=[N+]=[N-] + methane, C → neopentane, CC(C)(C)C + methyl azide, CN=[N+]=[N-]	exchange of groups with methane	20.2	17.1
CC(C)(C)CN=[N+]=[N-] + acetylene, C#C → CC(C)(C)Cn1ccnn1	addition of acetylene to the azide	-278.0	-223.5
CC(C)CN=[N+]=[N-] + chlorine, ClCl → CC(CCl)CN=[N+]=[N-] + hydrogen chloride, Cl	chlorination of a saturated carbon	-120.1	-117.4
CC(C)CN=[N+]=[N-] + methane, C → propane, CCC + CCN=[N+]=[N-]	exchange of groups with methane	19.2	11.4
CN(C)CN=[N+]=[N-] + acetylene, C#C → CN(C)Cn1ccnn1	addition of acetylene to the azide	-276.5	-222.5
CN(C)CN=[N+]=[N-] + chlorine, ClCl → CN(CCl)CN=[N+]=[N-] + hydrogen chloride, Cl	chlorination of a saturated carbon	-138.1	-136.3
methyl azide, CN=[N+]=[N-] + hydrogen, [H][H] → methylamine, CN + nitrogen, N#N	reduction of the azide with hydrogen	-317.9	-323.9
COCCN=[N+]=[N-] + hydrogen, [H][H] → COCCN + nitrogen, N#N	reduction of the azide with hydrogen	-320.1	-327.0
COCCN=[N+]=[N-] + acetylene, C#C → COCCn1ccnn1	addition of acetylene to the azide	-278.2	-225.3